## Computed enthalpies of homolysis of [N-]=[N+]=NCCCCO (isolated molecules, 298.15 K, ±0.5 kcal/mol)

{"bond": "C-N", "radicals_formed": "[N]=[N+]=[N-] + [CH2]CCCO", "enthalpy_of_homolysis_kcal_per_mol": 73.3}
{"bond": "C-C", "radicals_formed": "[CH2]N=[N+]=[N-] + [CH2]CCO", "enthalpy_of_homolysis_kcal_per_mol": 82.1}
{"bond": "C-C", "radicals_formed": "[CH2]CCN=[N+]=[N-] + [CH2]O", "enthalpy_of_homolysis_kcal_per_mol": 87.3}
{"bond": "C-C", "radicals_formed": "[CH2]CN=[N+]=[N-] + [CH2]CO", "enthalpy_of_homolysis_kcal_per_mol": 91.0}
{"bond": "C-H", "radicals_formed": "[N-]=[N+]=N[CH]CCCO + hydrogen atom, [H]", "enthalpy_of_homolysis_kcal_per_mol": 91.3}
{"bond": "C-O", "radicals_formed": "[CH2]CCCN=[N+]=[N-] + hydroxyl radical, [OH]", "enthalpy_of_homolysis_kcal_per_mol": 94.7}
{"bond": "C-H", "radicals_formed": "[N-]=[N+]=NCCC[CH]O + hydrogen atom, [H]", "enthalpy_of_homolysis_kcal_per_mol": 95.4}
{"bond": "C-H", "radicals_formed": "[N-]=[N+]=NCC[CH]CO + hydrogen atom, [H]", "enthalpy_of_homolysis_kcal_per_mol": 98.6}
{"bond": "C-H", "radicals_formed": "[N-]=[N+]=NC[CH]CCO + hydrogen atom, [H]", "enthalpy_of_homolysis_kcal_per_mol": 99.3}
{"bond": "O-H", "radicals_formed": "[N-]=[N+]=NCCCC[O] + hydrogen atom, [H]", "enthalpy_of_homolysis_kcal_per_mol": 105.6}